# Bonds broken and formed, computed (gas phase, 298.15 K, bond dissociation enthalpies in kJ/mol, ±2 kJ/mol)

CNC(=O)CS + N (ammonia) -> CN (methylamine) + NC(=O)CS: ΔH 26 kJ/mol
  broken: C-N in CNC(=O)CS 404, N-H in N (ammonia) 449
  formed: C-N in CN (methylamine) 352, N-H in NC(=O)CS 475

C=CCC(C)COC + Br (hydrogen bromide) -> COCBr + C=CCCC: ΔH 20 kJ/mol
  broken: C-C in C=CCC(C)COC 359, Br-H in Br (hydrogen bromide) 365
  formed: C-Br in COCBr 290, C-H in C=CCCC 414

CCc1ccc(Cl)s1 + ClCl (chlorine) -> CCCl (chloroethane) + Clc1ccc(Cl)s1: ΔH -70 kJ/mol
  broken: C-C in CCc1ccc(Cl)s1 450, Cl-Cl in ClCl (chlorine) 242
  formed: C-Cl in CCCl (chloroethane) 354, C-Cl in Clc1ccc(Cl)s1 408

O=Cc1ccc(O)o1 + OO (hydrogen peroxide) -> O=C(O)c1ccc(O)o1 + O (water): ΔH -358 kJ/mol
  broken: C-H in O=Cc1ccc(O)o1 379, O-O in OO (hydrogen peroxide) 210
  formed: C-O in O=C(O)c1ccc(O)o1 451, H-O in O (water) 496

C#CCCC(Br)SC + [H][H] (hydrogen) -> C (methane) + C#CCCC(S)Br: ΔH -51 kJ/mol
  broken: C-S in C#CCCC(Br)SC 317, H-H in [H][H] (hydrogen) 435
  formed: C-H in C (methane) 438, S-H in C#CCCC(S)Br 365

CCOC(C)=S + ClCl (chlorine) -> CCl (chloromethane) + CC(=S)OCCl: ΔH -72 kJ/mol
  broken: C-C in CCOC(C)=S 378, Cl-Cl in ClCl (chlorine) 242
  formed: C-Cl in CCl (chloromethane) 350, C-Cl in CC(=S)OCCl 342